Reaction enthalpies from bond strengths (calculated, isolated molecules, 298.15 K, bond dissociation enthalpies in kJ/mol, machine-learned potential, ±1.9 kJ/mol)

N#CC(CF)C(N)=O + [H][H] -> NC=O + N#CCCF
Broken: C-C in N#CC(CF)C(N)=O 332, H-H in [H][H] 435
Formed: C-H in NC=O 393, C-H in N#CCCF 396
ΔH = 767 - 789 = -22 kJ/mol